## Conformers, calculated (isolated molecules, atoms numbered as in the SMILES, hydrogens last, ±0.4 kJ/mol)

### O=P(O)(O)O/C=C/c1ccc(Cl)cc1

conformer: shape, ΔE (kJ/mol)
1: O1-P2-O3-H15 -35°; O1-P2-O4-H16 -24°; O1-P2-O5-C6 -39°; P2-O5-C6-C7 -157°; C6-C7-C8-C9 -161°, 0.0
2: O1-P2-O3-H15 25°; O1-P2-O4-H16 34°; O1-P2-O5-C6 40°; P2-O5-C6-C7 158°; C6-C7-C8-C9 174°, 0.1
3: O1-P2-O3-H15 -18°; O1-P2-O4-H16 -19°; O1-P2-O5-C6 -59°; P2-O5-C6-C7 31°; C6-C7-C8-C9 -158°, 3.0
4: O1-P2-O3-H15 -40°; O1-P2-O4-H16 -27°; O1-P2-O5-C6 180°; P2-O5-C6-C7 -169°; C6-C7-C8-C9 -158°, 5.7

### O=P(O)(O)O/C=C\c1ccc(Cl)cc1

1: O1-P2-O3-H15 28°; O1-P2-O4-H16 32°; O1-P2-O5-C6 38°; P2-O5-C6-C7 165°; C6-C7-C8-C9 -3°, 0.0
2: O1-P2-O3-H15 -30°; O1-P2-O4-H16 -27°; O1-P2-O5-C6 -40°; P2-O5-C6-C7 -160°; C6-C7-C8-C9 177°, 0.0
3: O1-P2-O3-H15 -27°; O1-P2-O4-H16 -45°; O1-P2-O5-C6 179°; P2-O5-C6-C7 -166°; C6-C7-C8-C9 -5°, 4.3
4: O1-P2-O3-H15 -174°; O1-P2-O4-H16 31°; O1-P2-O5-C6 37°; P2-O5-C6-C7 160°; C6-C7-C8-C9 -169°, 4.4
5: O1-P2-O3-H15 -18°; O1-P2-O4-H16 168°; O1-P2-O5-C6 -44°; P2-O5-C6-C7 -161°; C6-C7-C8-C9 166°, 5.9

### O[C@H]1CO[C@H](Cl)C1

1: H8-O1-C2-C3 -48°, 0.0
2: H8-O1-C2-C3 72°, 1.5
3: H8-O1-C2-C3 174°, 1.9

### O[C@H]1CO[C@@H](Cl)C1

1: H8-O1-C2-C3 -64°, 0.0
2: H8-O1-C2-C3 174°, 11.4
3: H8-O1-C2-C3 68°, 13.1